## Calculated proton affinities (isolated molecules, 298.15 K, ±0.5 kcal/mol)

### Nc1cocc1[N+](=O)[O-]

ion formed,atom,proton affinity (kcal/mol)
[NH3+]c1cocc1[N+](=O)[O-],N,201.6

### O=C(O)c1cocc1C(F)(F)F

ion formed,atom,proton affinity (kcal/mol)
OC(=[OH+])c1cocc1C(F)(F)F,O,193.6
O=C([OH2+])c1cocc1C(F)(F)F,O,171.5

### O=C(O)c1cocc1Cc1ccccc1

ion formed,atom,proton affinity (kcal/mol)
OC(=[OH+])c1cocc1Cc1ccccc1,O,207.2
O=C([OH2+])c1cocc1Cc1ccccc1,O,185.6

### O=C(O)c1cocc1Cl

ion formed,atom,proton affinity (kcal/mol)
OC(=[OH+])c1cocc1Cl,O,197.9
O=C([OH2+])c1cocc1Cl,O,175.2

### O=C(O)c1cocc1S

ion formed,atom,proton affinity (kcal/mol)
OC(=[OH+])c1cocc1S,O,201.1

### O=C(O)c1cocc1[N+](=O)[O-]

ion formed,atom,proton affinity (kcal/mol)
O=[N+]([O-])c1cocc1C(O)=[OH+],O,200.6

### O=Cc1cocc1C(=O)O

ion formed,atom,proton affinity (kcal/mol)
O=Cc1cocc1C(O)=[OH+],O,209.7
O=C(O)c1cocc1C=[OH+],O,209.6

### O=Cc1cocc1C(F)(F)F

ion formed,atom,proton affinity (kcal/mol)
[OH+]=Cc1cocc1C(F)(F)F,O,192.9

### O=Cc1cocc1C=O

ion formed,atom,proton affinity (kcal/mol)
O=Cc1cocc1C=[OH+],O,209.9

### O=Cc1cocc1CO

ion formed,atom,proton affinity (kcal/mol)
OCc1cocc1C=[OH+],O,209.9

### O=Cc1cocc1Cl

ion formed,atom,proton affinity (kcal/mol)
[OH+]=Cc1cocc1Cl,O,198.2

### O=Cc1cocc1F

ion formed,atom,proton affinity (kcal/mol)
[OH+]=Cc1cocc1F,O,195.7